# Computed electron affinities of radicals (isolated molecules, 298.15 K, ±1.9 kJ/mol)

radical,anion,electron affinity (kJ/mol)
CNS(=O)(=O)[CH]N,CNS(=O)(=O)[CH-]N,141
CNS(=O)(=O)[CH]N(C)C,CNS(=O)(=O)[CH-]N(C)C,146
CNS(=O)(=O)[CH]OC,CNS(=O)(=O)[CH-]OC,162
CNS(=O)(=O)[CH]C1CC1,CNS(=O)(=O)[CH-]C1CC1,185
CNS(=O)(=O)[CH]Cc1ccccc1,CNS(=O)(=O)[CH-]Cc1ccccc1,198
CNS(=O)(=O)C[NH],CNS(=O)(=O)C[NH-],209
CNS(=O)(=O)[CH]Cl,CNS(=O)(=O)[CH-]Cl,224
C[N]S(=O)(=O)CC1CC1,C[N-]S(=O)(=O)CC1CC1,273
C[N]S(=O)(=O)CN(C)C,C[N-]S(=O)(=O)CN(C)C,285
C[N]S(=O)(=O)CCc1ccccc1,C[N-]S(=O)(=O)CCc1ccccc1,285
C[N]S(=O)(=O)CN,C[N-]S(=O)(=O)CN,286
C[N]S(=O)(=O)COC,C[N-]S(=O)(=O)COC,288
C[N]S(=O)(=O)CCl,C[N-]S(=O)(=O)CCl,310